Reaction enthalpies from bond strengths, computed (gas phase, 298.15 K, bond dissociation enthalpies in kcal/mol, ±0.5 kcal/mol)

Cc1cnco1 + bromine, BrBr → Brc1cnco1 + bromomethane, CBr: ΔH 4.3 kcal/mol
  broken: C-C in Cc1cnco1 114.8, Br-Br in bromine, BrBr 46.0
  formed: C-Br in Brc1cnco1 86.3, C-Br in bromomethane, CBr 70.2

ClCc1cnco1 + hydrogen chloride, Cl → dichloromethane, ClCCl + c1cocn1: ΔH 12.7 kcal/mol
  broken: C-C in ClCc1cnco1 110.0, Cl-H in hydrogen chloride, Cl 103.0
  formed: C-Cl in dichloromethane, ClCCl 78.8, C-H in c1cocn1 121.5

FC(F)c1cnco1 + hydrogen fluoride, F → fluoroform, FC(F)F + c1cocn1: ΔH -1.2 kcal/mol
  broken: C-C in FC(F)c1cnco1 111.5, F-H in hydrogen fluoride, F 136.3
  formed: C-F in fluoroform, FC(F)F 127.5, C-H in c1cocn1 121.5